# Computed acidities (gas phase, 298.15 K, ±2 kJ/mol)

## C=CC(O)C1(B(O)O)CCC1

| ion formed | atom | deprotonation enthalpy (kJ/mol) |
| --- | --- | --- |
| C=CC(O)C1(B([O-])O)CCC1 | O | 1440 |

## C=CC(O)c1nncs1

| ion formed | atom | deprotonation enthalpy (kJ/mol) |
| --- | --- | --- |
| C=CC([O-])c1nncs1 | O | 1476 |